Bond dissociation enthalpies, computed (gas phase, 298.15 K, some bonds left out, ±2 kJ/mol)

**COC(=O)N1CCOCC1**

bond: radicals formed | bond dissociation enthalpy (kJ/mol)
C-O: methyl radical, [CH3] + [O]C(=O)N1CCOCC1 | 358.5
C-H: COC(=O)N1[CH]COCC1 + hydrogen atom, [H] | 394.3
C-N: CO[C]=O + C1COCC[N]1 | 404.4
C-H: COC(=O)N1C[CH]OCC1 + hydrogen atom, [H] | 406.8
C-O: methoxy radical, C[O] + O=[C]N1CCOCC1 | 411.1
C-H: [CH2]OC(=O)N1CCOCC1 + hydrogen atom, [H] | 415.2

**COC1CN(Br)CCO1**

Br-N: COC1C[N]CCO1 + bromine atom, [Br] | 198.6
C-O: methyl radical, [CH3] + [O]C1CN(Br)CCO1 | 345.7
C-O: methoxy radical, C[O] + BrN1C[CH]OCC1 | 375.9
C-H: CO[C]1CN(Br)CCO1 + hydrogen atom, [H] | 399.7
C-H: [CH2]OC1CN(Br)CCO1 + hydrogen atom, [H] | 406.1
C-H: COC1CN(Br)C[CH]O1 + hydrogen atom, [H] | 407.1

**COC1CN(C#N)CCO1**

C-O: methyl radical, [CH3] + N#CN1CCOC([O])C1 | 350.8
C-O: methoxy radical, C[O] + N#CN1C[CH]OCC1 | 378.6
C-H: COC1[CH]N(C#N)CCO1 + hydrogen atom, [H] | 398.3
C-H: CO[C]1CN(C#N)CCO1 + hydrogen atom, [H] | 400.3
C-H: COC1CN(C#N)[CH]CO1 + hydrogen atom, [H] | 401.3
C-H: [CH2]OC1CN(C#N)CCO1 + hydrogen atom, [H] | 407.7
C-H: COC1CN(C#N)C[CH]O1 + hydrogen atom, [H] | 411.9
C-N: COC1C[N]CCO1 + [C]#N | 457.1

**COC1CN(C(=O)O)CCO1**

C-O: methyl radical, [CH3] + [O]C1CN(C(=O)O)CCO1 | 351.5
C-O: methoxy radical, C[O] + O=C(O)N1C[CH]OCC1 | 378.6
C-H: COC1CN(C(=O)O)[CH]CO1 + hydrogen atom, [H] | 394.0
C-H: COC1[CH]N(C(=O)O)CCO1 + hydrogen atom, [H] | 395.3
C-H: CO[C]1CN(C(=O)O)CCO1 + hydrogen atom, [H] | 399.7
C-N: COC1C[N]CCO1 + O=[C]O | 404.1
C-H: [CH2]OC1CN(C(=O)O)CCO1 + hydrogen atom, [H] | 405.0
C-H: COC1CN(C(=O)O)C[CH]O1 + hydrogen atom, [H] | 407.9
C-O: COC1CN([C]=O)CCO1 + hydroxyl radical, [OH] | 450.1
O-H: COC1CN(C([O])=O)CCO1 + hydrogen atom, [H] | 451.5

**COC1CN(C(C)(C)C)CCO1**

C-N: COC1C[N]CCO1 + tert-butyl radical, C[C](C)C | 318.6
C-C: COC1CN([C](C)C)CCO1 + methyl radical, [CH3] | 340.2
C-O: methyl radical, [CH3] + CC(C)(C)N1CCOC([O])C1 | 350.9
C-O: methoxy radical, C[O] + CC(C)(C)N1C[CH]OCC1 | 378.7
C-H: COC1[CH]N(C(C)(C)C)CCO1 + hydrogen atom, [H] | 382.5
C-H: COC1CN(C(C)(C)C)[CH]CO1 + hydrogen atom, [H] | 385.6
C-H: CO[C]1CN(C(C)(C)C)CCO1 + hydrogen atom, [H] | 400.1
C-H: [CH2]OC1CN(C(C)(C)C)CCO1 + hydrogen atom, [H] | 406.4
C-H: COC1CN(C(C)(C)C)C[CH]O1 + hydrogen atom, [H] | 406.6
C-H: [CH2]C(C)(C)N1CCOC(OC)C1 + hydrogen atom, [H] | 424.1

**COC1CN(C(F)(F)F)CCO1**

C-O: methyl radical, [CH3] + [O]C1CN(C(F)(F)F)CCO1 | 357.9
C-O: methoxy radical, C[O] + FC(F)(F)N1C[CH]OCC1 | 378.4
C-H: CO[C]1CN(C(F)(F)F)CCO1 + hydrogen atom, [H] | 400.7
C-H: COC1[CH]N(C(F)(F)F)CCO1 + hydrogen atom, [H] | 401.0
C-H: COC1CN(C(F)(F)F)[CH]CO1 + hydrogen atom, [H] | 401.8
C-N: COC1C[N]CCO1 + F[C](F)F | 403.1
C-H: [CH2]OC1CN(C(F)(F)F)CCO1 + hydrogen atom, [H] | 406.4
C-H: COC1CN(C(F)(F)F)C[CH]O1 + hydrogen atom, [H] | 408.5
C-F: COC1CN([C](F)F)CCO1 + fluorine atom, [F] | 523.6

**COC1CN(C(N)=O)CCO1**

C-O: methyl radical, [CH3] + NC(=O)N1CCOC([O])C1 | 347.1
C-N: COC1C[N]CCO1 + N[C]=O | 371.3
C-O: methoxy radical, C[O] + NC(=O)N1C[CH]OCC1 | 377.7
C-H: COC1CN(C(N)=O)[CH]CO1 + hydrogen atom, [H] | 389.1
C-H: COC1[CH]N(C(N)=O)CCO1 + hydrogen atom, [H] | 392.8
C-N: COC1CN([C]=O)CCO1 + amino radical, [NH2] | 395.4
C-H: CO[C]1CN(C(N)=O)CCO1 + hydrogen atom, [H] | 399.0
C-H: COC1CN(C(N)=O)C[CH]O1 + hydrogen atom, [H] | 408.2
C-H: [CH2]OC1CN(C(N)=O)CCO1 + hydrogen atom, [H] | 409.5
N-H: COC1CN(C([NH])=O)CCO1 + hydrogen atom, [H] | 445.0

**COC1CN(C2CC2)CCO1**

C-O: methyl radical, [CH3] + [O]C1CN(C2CC2)CCO1 | 343.1
C-O: methoxy radical, C[O] + [CH]1CN(C2CC2)CCO1 | 377.7
C-N: COC1C[N]CCO1 + [CH]1CC1 | 383.2
C-H: COC1[CH]N(C2CC2)CCO1 + hydrogen atom, [H] | 388.0
C-H: COC1CN(C2CC2)[CH]CO1 + hydrogen atom, [H] | 390.4
C-H: CO[C]1CN(C2CC2)CCO1 + hydrogen atom, [H] | 399.8
C-H: [CH2]OC1CN(C2CC2)CCO1 + hydrogen atom, [H] | 405.2
C-H: COC1CN(C2CC2)C[CH]O1 + hydrogen atom, [H] | 406.7
C-H: COC1CN([C]2CC2)CCO1 + hydrogen atom, [H] | 417.0
C-H: COC1CN(C2[CH]C2)CCO1 + hydrogen atom, [H] | 458.3